# Calculated acidities (isolated molecules, 298.15 K, ±2 kJ/mol)

## NC1CCN(N)C(=O)C1

ion formed: atom, deprotonation enthalpy (kJ/mol)
- NC1[CH-]C(=O)N(N)CC1: C, 1542.7
- [NH-]N1CCC(N)CC1=O: N, 1571.7
- [NH-]C1CCN(N)C(=O)C1: N, 1602.5

## O=C(O)C1C2C(CF)C12

- O=C([O-])C1C2C(CF)C12: O, 1419.4
- O=C(O)[C-]1C2C(CF)C12: C, 1576.8